Computed electron affinities of radicals (isolated molecules, 298.15 K, from a machine-learned potential, ±2 kJ/mol)

radical,anion,electron affinity (kJ/mol)
CC(=O)NCNC(=O)[CH]O,CC(=O)NCNC(=O)[CH-]O,148.3
[CH2]C(=O)NC[SiH3],[CH2-]C(=O)NC[SiH3],161.3
[CH2]C(=O)NCc1ccc(C)cc1,[CH2-]C(=O)NCc1ccc(C)cc1,163.2
[CH2]C(=O)NCc1ccc(Cl)cc1,[CH2-]C(=O)NCc1ccc(Cl)cc1,179.3
[CH2]C(=O)NCc1ccc(C#N)cc1,[CH2-]C(=O)NCc1ccc(C#N)cc1,196.9
[CH2]C(=O)NCOC(F)(F)F,[CH2-]C(=O)NCOC(F)(F)F,200.7
[CH2]C(=O)NCNC(=O)CS(C)=O,[CH2-]C(=O)NCNC(=O)CS(C)=O,202.9
[CH2]C(=O)NCNC(=O)CO,[CH2-]C(=O)NCNC(=O)CO,207.2
[CH2]S(=O)CC(=O)NCNC(C)=O,[CH2-]S(=O)CC(=O)NCNC(C)=O,242.3
CC(=O)[N]C[SiH3],CC(=O)[N-]C[SiH3],256.6
CC(=O)[N]Cc1ccc(C)cc1,CC(=O)[N-]Cc1ccc(C)cc1,271.6
CC(=O)NCNC(=O)C[O],CC(=O)NCNC(=O)C[O-],272.1
CC(=O)NCNC(=O)[CH]S(C)=O,CC(=O)NCNC(=O)[CH-]S(C)=O,273.6
CC(=O)[N]Cc1ccc(Cl)cc1,CC(=O)[N-]Cc1ccc(Cl)cc1,290.9
CC(=O)[N]Cc1ccc(C#N)cc1,CC(=O)[N-]Cc1ccc(C#N)cc1,311.9
CC(=O)[N]CNC(=O)CO,CC(=O)[N-]CNC(=O)CO,320.4
CC(=O)[N]COC(F)(F)F,CC(=O)[N-]COC(F)(F)F,321.7
CC(=O)[N]CNC(=O)CS(C)=O,CC(=O)[N-]CNC(=O)CS(C)=O,334.6
CC(=O)NC[N]C(=O)CO,CC(=O)NC[N-]C(=O)CO,343.5
CC(=O)NC[N]C(=O)CS(C)=O,CC(=O)NC[N-]C(=O)CS(C)=O,368.1
CC(=O)NCNC(=O)COP([O])(=O)O,CC(=O)NCNC(=O)COP(=O)([O-])O,464.0